Calculated positions (Å) and forces (eV/Å, ±0.009), a distorted molecule. Atoms in the order of the SMILES, hydrogens last

## O=C(O)C(=O)CCO

Energy above the relaxed shape: 0.31 eV

O1: at (1.11, 1.84, -1.72); force (-0.80, -1.09, -0.47)
C2: at (0.33, 0.92, -1.86); force (1.08, 1.67, 1.47)
O3: at (-0.26, 0.59, -2.98); force (1.16, 1.70, -1.32)
C4: at (-0.10, 0.04, -0.67); force (2.61, 2.10, 0.54)
O5: at (-0.83, -0.84, -0.91); force (-2.34, -2.62, -0.34)
C6: at (0.53, 0.33, 0.68); force (0.86, 0.30, -1.29)
C7: at (0.13, -0.72, 1.69); force (-0.19, 2.45, 2.18)
O8: at (-1.25, -0.68, 1.97); force (-0.26, 0.06, 0.00)
H9: at (-0.82, -0.14, -2.82); force (-1.35, -1.83, 0.45)
H10: at (1.65, 0.38, 0.52); force (-1.12, -0.12, 0.19)
H11: at (0.24, 1.37, 0.91); force (0.03, -0.44, 0.39)
H12: at (0.40, -1.69, 1.39); force (0.74, -1.46, -0.49)
H13: at (0.60, -0.44, 2.68); force (-0.20, -0.61, -1.16)
H14: at (-1.70, -0.98, 1.18); force (-0.21, -0.11, -0.14)

Bond to hydrogen, length, relaxed length, force on H away from its neighbour:
O3–H9 0.93 0.96 2.32
C6–H10 1.13 1.09 -1.14
C6–H11 1.10 1.09 -0.34
C7–H12 1.05 1.10 1.68
C7–H13 1.13 1.09 -1.25
O8–H14 0.96 0.97 0.25